## Bond dissociation enthalpies, calculated (gas phase, 298.15 K, ±0.5 kcal/mol)

### C=CS(=O)(=O)CCC(N)=O

bond	radicals formed	bond dissociation enthalpy (kcal/mol)
C-S	C=C[S](=O)=O + [CH2]CC(N)=O	73.3
C-S	vinyl radical ([CH]=C) + NC(=O)CC[S](=O)=O	80.0
C-C	[CH2]CS(=O)(=O)C=C + N[C]=O	87.9
C-C	[CH2]S(=O)(=O)C=C + [CH2]C(N)=O	90.6
C-H	C=CS(=O)(=O)C[CH]C(N)=O + hydrogen atom ([H])	94.7
C-H	C=CS(=O)(=O)[CH]CC(N)=O + hydrogen atom ([H])	98.5
C-N	C=CS(=O)(=O)CC[C]=O + amino radical ([NH2])	100.5
C-H	[CH]=CS(=O)(=O)CCC(N)=O + hydrogen atom ([H])	111.0
C-H	C=[C]S(=O)(=O)CCC(N)=O + hydrogen atom ([H])	112.4
N-H	C=CS(=O)(=O)CCC([NH])=O + hydrogen atom ([H])	113.2

### C=CS(=O)(=O)CCC1CC1

bond	radicals formed	bond dissociation enthalpy (kcal/mol)
C-S	C=C[S](=O)=O + [CH2]CC1CC1	72.6
C-S	vinyl radical ([CH]=C) + O=[S](=O)CCC1CC1	79.0
C-C	[CH2]S(=O)(=O)C=C + [CH2]C1CC1	90.2
C-H	C=CS(=O)(=O)C[CH]C1CC1 + hydrogen atom ([H])	96.1
C-C	[CH2]CS(=O)(=O)C=C + [CH]1CC1	98.4
C-H	C=CS(=O)(=O)[CH]CC1CC1 + hydrogen atom ([H])	100.1
C-H	C=CS(=O)(=O)CC[C]1CC1 + hydrogen atom ([H])	106.6
C-H	C=CS(=O)(=O)CCC1[CH]C1 + hydrogen atom ([H])	109.1
C-H	[CH]=CS(=O)(=O)CCC1CC1 + hydrogen atom ([H])	111.0
C-H	C=[C]S(=O)(=O)CCC1CC1 + hydrogen atom ([H])	111.2

### C=CS(=O)(=O)CCCC#N

bond	radicals formed	bond dissociation enthalpy (kcal/mol)
C-S	C=C[S](=O)=O + [CH2]CCC#N	72.1
C-S	vinyl radical ([CH]=C) + N#CCCC[S](=O)=O	80.5
C-C	[CH2]CS(=O)(=O)C=C + [CH2]C#N	82.6
C-H	C=CS(=O)(=O)CC[CH]C#N + hydrogen atom ([H])	93.7
C-C	[CH2]S(=O)(=O)C=C + [CH2]CC#N	93.7
C-H	C=CS(=O)(=O)C[CH]CC#N + hydrogen atom ([H])	99.0
C-H	C=CS(=O)(=O)[CH]CCC#N + hydrogen atom ([H])	101.2
C-H	[CH]=CS(=O)(=O)CCCC#N + hydrogen atom ([H])	111.2
C-H	C=[C]S(=O)(=O)CCCC#N + hydrogen atom ([H])	111.6
C-C	[CH2]CCS(=O)(=O)C=C + [C]#N	121.1

### C=CS(=O)(=O)CCCC(=O)O

bond	radicals formed	bond dissociation enthalpy (kcal/mol)
C-S	C=C[S](=O)=O + [CH2]CCC(=O)O	72.8
C-S	vinyl radical ([CH]=C) + O=C(O)CCC[S](=O)=O	79.5
C-C	[CH2]CS(=O)(=O)C=C + [CH2]C(=O)O	86.2
C-C	[CH2]S(=O)(=O)C=C + [CH2]CC(=O)O	93.3
C-C	[CH2]CCS(=O)(=O)C=C + O=[C]O	93.9
C-H	C=CS(=O)(=O)CC[CH]C(=O)O + hydrogen atom ([H])	94.3
C-H	C=CS(=O)(=O)C[CH]CC(=O)O + hydrogen atom ([H])	99.2
C-H	C=CS(=O)(=O)[CH]CCC(=O)O + hydrogen atom ([H])	100.3
C-O	C=CS(=O)(=O)CCC[C]=O + hydroxyl radical ([OH])	110.0
O-H	C=CS(=O)(=O)CCCC([O])=O + hydrogen atom ([H])	110.5
C-H	[CH]=CS(=O)(=O)CCCC(=O)O + hydrogen atom ([H])	111.1
C-H	C=[C]S(=O)(=O)CCCC(=O)O + hydrogen atom ([H])	111.4

### C=CS(=O)(=O)CCCCO

bond	radicals formed	bond dissociation enthalpy (kcal/mol)
C-S	C=C[S](=O)=O + [CH2]CCCO	73.4
C-S	vinyl radical ([CH]=C) + O=[S](=O)CCCCO	78.7
C-C	[CH2]CCS(=O)(=O)C=C + [CH2]O	87.6
C-C	[CH2]CS(=O)(=O)C=C + [CH2]CO	90.0
C-H	C=CS(=O)(=O)CCC[CH]O + hydrogen atom ([H])	92.9
C-C	[CH2]S(=O)(=O)C=C + [CH2]CCO	93.7
C-O	[CH2]CCCS(=O)(=O)C=C + hydroxyl radical ([OH])	95.1
C-H	C=CS(=O)(=O)C[CH]CCO + hydrogen atom ([H])	96.5
C-H	C=CS(=O)(=O)[CH]CCCO + hydrogen atom ([H])	98.0
C-H	C=CS(=O)(=O)CC[CH]CO + hydrogen atom ([H])	99.1
O-H	C=CS(=O)(=O)CCCC[O] + hydrogen atom ([H])	106.0
C-H	[CH]=CS(=O)(=O)CCCCO + hydrogen atom ([H])	111.3
C-H	C=[C]S(=O)(=O)CCCCO + hydrogen atom ([H])	111.5

### C=CS(=O)(=O)CCCN

bond	radicals formed	bond dissociation enthalpy (kcal/mol)
C-S	C=C[S](=O)=O + [CH2]CCN	73.2
C-S	vinyl radical ([CH]=C) + NCCC[S](=O)=O	78.9
C-C	[CH2]CS(=O)(=O)C=C + [CH2]N	82.7
C-N	[CH2]CCS(=O)(=O)C=C + amino radical ([NH2])	86.8
C-H	C=CS(=O)(=O)CC[CH]N + hydrogen atom ([H])	92.9
C-C	[CH2]S(=O)(=O)C=C + [CH2]CN	93.8
C-H	C=CS(=O)(=O)[CH]CCN + hydrogen atom ([H])	98.6
C-H	C=CS(=O)(=O)C[CH]CN + hydrogen atom ([H])	98.7
N-H	C=CS(=O)(=O)CCC[NH] + hydrogen atom ([H])	99.9
C-H	[CH]=CS(=O)(=O)CCCN + hydrogen atom ([H])	111.0
C-H	C=[C]S(=O)(=O)CCCN + hydrogen atom ([H])	111.3

### C=CS(=O)(=O)CCCl

bond	radicals formed	bond dissociation enthalpy (kcal/mol)
C-S	C=C[S](=O)=O + [CH2]CCl	69.8
C-S	vinyl radical ([CH]=C) + O=[S](=O)CCCl	79.7
C-Cl	[CH2]CS(=O)(=O)C=C + chlorine atom ([Cl])	82.3
C-C	[CH2]S(=O)(=O)C=C + [CH2]Cl	89.8
C-H	C=CS(=O)(=O)C[CH]Cl + hydrogen atom ([H])	96.2
C-H	C=CS(=O)(=O)[CH]CCl + hydrogen atom ([H])	100.1
C-H	[CH]=CS(=O)(=O)CCCl + hydrogen atom ([H])	111.4
C-H	C=[C]S(=O)(=O)CCCl + hydrogen atom ([H])	111.5

### C=CS(=O)(=O)CCF

bond	radicals formed	bond dissociation enthalpy (kcal/mol)
C-S	C=C[S](=O)=O + [CH2]CF	71.7
C-S	vinyl radical ([CH]=C) + O=[S](=O)CCF	80.6
C-C	[CH2]S(=O)(=O)C=C + [CH2]F	93.8
C-H	C=CS(=O)(=O)C[CH]F + hydrogen atom ([H])	99.0
C-H	C=CS(=O)(=O)[CH]CF + hydrogen atom ([H])	102.6
C-H	[CH]=CS(=O)(=O)CCF + hydrogen atom ([H])	111.2
C-F	[CH2]CS(=O)(=O)C=C + fluorine atom ([F])	111.2
C-H	C=[C]S(=O)(=O)CCF + hydrogen atom ([H])	112.5